## Computed bond dissociation enthalpy by substituent (isolated molecules, 298.15 K, machine-learned potential, ±0.6 kcal/mol)

substituent	molecule	product	bond dissociation enthalpy (kcal/mol)
amino	Nc1ccc2cc(Cc3ccccc3)oc2c1	Nc1ccc2[c]c(Cc3ccccc3)oc2c1 + [H]	120.4
aminomethyl	NCc1ccc2cc(Cc3ccccc3)oc2c1	NCc1ccc2[c]c(Cc3ccccc3)oc2c1 + [H]	120.5
methyl	Cc1ccc2cc(Cc3ccccc3)oc2c1	Cc1ccc2[c]c(Cc3ccccc3)oc2c1 + [H]	120.5
methoxy	COc1ccc2cc(Cc3ccccc3)oc2c1	COc1ccc2[c]c(Cc3ccccc3)oc2c1 + [H]	120.5
ethyl	CCc1ccc2cc(Cc3ccccc3)oc2c1	CCc1ccc2[c]c(Cc3ccccc3)oc2c1 + [H]	120.5
hydroxy	Oc1ccc2cc(Cc3ccccc3)oc2c1	Oc1ccc2[c]c(Cc3ccccc3)oc2c1 + [H]	120.6
H	c1ccc(Cc2cc3ccccc3o2)cc1	[c]1c(Cc2ccccc2)oc2ccccc12 + [H]	120.6
methylthio	CSc1ccc2cc(Cc3ccccc3)oc2c1	CSc1ccc2[c]c(Cc3ccccc3)oc2c1 + [H]	120.6
hydroxymethyl	OCc1ccc2cc(Cc3ccccc3)oc2c1	OCc1ccc2[c]c(Cc3ccccc3)oc2c1 + [H]	120.6
mercapto	Sc1ccc2cc(Cc3ccccc3)oc2c1	Sc1ccc2[c]c(Cc3ccccc3)oc2c1 + [H]	120.7
vinyl	C=Cc1ccc2cc(Cc3ccccc3)oc2c1	C=Cc1ccc2[c]c(Cc3ccccc3)oc2c1 + [H]	120.7
fluoro	Fc1ccc2cc(Cc3ccccc3)oc2c1	Fc1ccc2[c]c(Cc3ccccc3)oc2c1 + [H]	120.7
ethynyl	C#Cc1ccc2cc(Cc3ccccc3)oc2c1	C#Cc1ccc2[c]c(Cc3ccccc3)oc2c1 + [H]	120.8
chloro	Clc1ccc2cc(Cc3ccccc3)oc2c1	Clc1ccc2[c]c(Cc3ccccc3)oc2c1 + [H]	120.8
bromo	Brc1ccc2cc(Cc3ccccc3)oc2c1	Brc1ccc2[c]c(Cc3ccccc3)oc2c1 + [H]	120.8
formyl	O=Cc1ccc2cc(Cc3ccccc3)oc2c1	O=Cc1ccc2[c]c(Cc3ccccc3)oc2c1 + [H]	120.9
cyano	N#Cc1ccc2cc(Cc3ccccc3)oc2c1	N#Cc1ccc2[c]c(Cc3ccccc3)oc2c1 + [H]	121.1

substituent	molecule	product	bond dissociation enthalpy (kcal/mol)
vinyl	C=CCC(=O)Nc1cccc(C=O)c1	C=C[CH]C(=O)Nc1cccc(C=O)c1 + [H]	82.3
hydroxy	O=Cc1cccc(NC(=O)CO)c1	O=Cc1cccc(NC(=O)[CH]O)c1 + [H]	84.2
dimethylamino	CN(C)CC(=O)Nc1cccc(C=O)c1	CN(C)[CH]C(=O)Nc1cccc(C=O)c1 + [H]	86.0
phenyl	O=Cc1cccc(NC(=O)Cc2ccccc2)c1	O=Cc1cccc(NC(=O)[CH]c2ccccc2)c1 + [H]	86.2
ethynyl	C#CCC(=O)Nc1cccc(C=O)c1	C#C[CH]C(=O)Nc1cccc(C=O)c1 + [H]	86.3
acetamido	CC(=O)NCC(=O)Nc1cccc(C=O)c1	CC(=O)N[CH]C(=O)Nc1cccc(C=O)c1 + [H]	87.9
amino	NCC(=O)Nc1cccc(C=O)c1	N[CH]C(=O)Nc1cccc(C=O)c1 + [H]	87.9
methoxy	COCC(=O)Nc1cccc(C=O)c1	CO[CH]C(=O)Nc1cccc(C=O)c1 + [H]	88.7
methylthio	CSCC(=O)Nc1cccc(C=O)c1	CS[CH]C(=O)Nc1cccc(C=O)c1 + [H]	89.3
formyl	O=CCC(=O)Nc1cccc(C=O)c1	O=C[CH]C(=O)Nc1cccc(C=O)c1 + [H]	89.7
mercapto	O=Cc1cccc(NC(=O)CS)c1	O=Cc1cccc(NC(=O)[CH]S)c1 + [H]	90.4
acetyl	CC(=O)CC(=O)Nc1cccc(C=O)c1	CC(=O)[CH]C(=O)Nc1cccc(C=O)c1 + [H]	90.6
cyclopropyl	O=Cc1cccc(NC(=O)CC2CC2)c1	O=Cc1cccc(NC(=O)[CH]C2CC2)c1 + [H]	91.1
cyano	N#CCC(=O)Nc1cccc(C=O)c1	N#C[CH]C(=O)Nc1cccc(C=O)c1 + [H]	91.1
carboxy	O=Cc1cccc(NC(=O)CC(=O)O)c1	O=Cc1cccc(NC(=O)[CH]C(=O)O)c1 + [H]	92.5
methoxycarbonyl	COC(=O)CC(=O)Nc1cccc(C=O)c1	COC(=O)[CH]C(=O)Nc1cccc(C=O)c1 + [H]	92.7
carbamoyl	NC(=O)CC(=O)Nc1cccc(C=O)c1	NC(=O)[CH]C(=O)Nc1cccc(C=O)c1 + [H]	92.7
chloro	O=Cc1cccc(NC(=O)CCl)c1	O=Cc1cccc(NC(=O)[CH]Cl)c1 + [H]	92.8
methyl	CCC(=O)Nc1cccc(C=O)c1	C[CH]C(=O)Nc1cccc(C=O)c1 + [H]	92.9
acetoxy	CC(=O)OCC(=O)Nc1cccc(C=O)c1	CC(=O)O[CH]C(=O)Nc1cccc(C=O)c1 + [H]	93.6
bromo	O=Cc1cccc(NC(=O)CBr)c1	O=Cc1cccc(NC(=O)[CH]Br)c1 + [H]	93.8
ethyl	CCCC(=O)Nc1cccc(C=O)c1	CC[CH]C(=O)Nc1cccc(C=O)c1 + [H]	93.8
isopropyl	CC(C)CC(=O)Nc1cccc(C=O)c1	CC(C)[CH]C(=O)Nc1cccc(C=O)c1 + [H]	94.0
tert-butyl	CC(C)(C)CC(=O)Nc1cccc(C=O)c1	CC(C)(C)[CH]C(=O)Nc1cccc(C=O)c1 + [H]	94.6
fluoro	O=Cc1cccc(NC(=O)CF)c1	O=Cc1cccc(NC(=O)[CH]F)c1 + [H]	95.1
nitro	O=Cc1cccc(NC(=O)C[N+](=O)[O-])c1	O=Cc1cccc(NC(=O)[CH][N+](=O)[O-])c1 + [H]	95.5
hydroxymethyl	O=Cc1cccc(NC(=O)CCO)c1	O=Cc1cccc(NC(=O)[CH]CO)c1 + [H]	95.7
aminomethyl	NCCC(=O)Nc1cccc(C=O)c1	NC[CH]C(=O)Nc1cccc(C=O)c1 + [H]	95.7
H	CC(=O)Nc1cccc(C=O)c1	[CH2]C(=O)Nc1cccc(C=O)c1 + [H]	98.4
trifluoromethyl	O=Cc1cccc(NC(=O)CC(F)(F)F)c1	O=Cc1cccc(NC(=O)[CH]C(F)(F)F)c1 + [H]	99.9
methylsulfonyl	CS(=O)(=O)CC(=O)Nc1cccc(C=O)c1	CS(=O)(=O)[CH]C(=O)Nc1cccc(C=O)c1 + [H]	100.2